A relaxed molecule, computed positions (Å). Atoms in no particular order

atom x y z
H1 2.173 -2.909 -2.731
C2 -2.168 -1.249 -1.414
S3 2.661 -0.869 -1.548
H4 1.617 -2.673 -0.323
C5 -1.091 2.527 1.755
H6 -0.096 1.416 -1.725
H7 -2.920 -2.007 0.451
H8 0.867 -1.707 -2.919
C9 -0.726 0.673 -1.250
C10 -2.305 -1.257 -0.026
H11 -0.361 2.165 3.693
H12 1.107 -1.583 1.755
C13 -1.095 2.665 3.079
C14 -0.120 1.683 0.985
H15 -2.676 -1.993 -2.013
C16 1.943 -1.856 -2.874
H17 2.398 -1.518 -3.803
O18 0.778 1.084 1.901
H19 2.179 0.957 0.374
C20 1.872 0.422 1.279
C21 1.856 -1.623 -0.189
C22 1.573 -1.009 0.963
C23 -0.853 0.664 0.133
C24 -1.385 -0.279 -2.026
H25 0.448 2.334 0.306
H26 -1.759 -0.298 1.818
C27 -1.657 -0.300 0.741
H28 2.692 0.480 1.997
H29 -1.834 3.286 3.565
H30 -1.285 -0.261 -3.102
H31 -1.834 3.031 1.147

Bonds of each atom but hydrogen, with their lengths:
C2: C10 1.395, H15 1.082, C24 1.389
S3: C16 1.802, C21 1.750
C5: C13 1.331, C14 1.499, H31 1.084
C9: H6 1.084, C23 1.389, C24 1.394
C10: C2 1.395, H7 1.081, C27 1.387
C13: C5 1.331, H11 1.080, H29 1.081
C14: C5 1.499, O18 1.416, C23 1.517, H25 1.099
C16: H1 1.087, S3 1.802, H8 1.087, H17 1.088
O18: C14 1.416, C20 1.422
C20: O18 1.422, H19 1.095, C22 1.496, H28 1.091
C21: S3 1.750, H4 1.085, C22 1.336
C22: H12 1.083, C20 1.496, C21 1.336
C23: C9 1.389, C14 1.517, C27 1.395
C24: C2 1.389, C9 1.394, H30 1.081
C27: C10 1.387, C23 1.395, H26 1.082

Double bonds: C5=C13, C21=C22
Aromatic bonds: C2:C10, C2:C24, C9:C23, C9:C24, C10:C27, C23:C27

C14 [C@@H]: H25, O18, C23 clockwise seen from C5
C22=C21 Z: C20 and S3 on the same side

SMILES: C=C[C@@H](OC/C=C\SC)c1ccccc1

Atoms in the order of the SMILES: C13, C5, C14, O18, C20, C22, C21, S3, C16, C23, C27, C10, C2, C24, C9